Conformers, calculated (isolated molecules, atoms numbered as in the SMILES, hydrogens last, machine-learned potential, ±0.4 kJ/mol)

COc1ccc([C@H](O)[C@]2([C@H](OC)C(C)=O)[C@H](C)[C@H]2NO)cc1:

| conformer | shape | energy above the lowest (kJ/mol) |
| --- | --- | --- |
| 1 | C1-O2-C3-C4 1°; C5-C6-C7-O8 34°; C6-C7-O8-H29 -94°; C6-C7-C9-C10 64°; C7-C9-C10-O11 62°; hydrogen bond O8-H···O11 1.94 Å; hydrogen bond O20-H···O11 2.12 Å | 0.0 |
| 2 | C1-O2-C3-C4 179°; C5-C6-C7-O8 -169°; C6-C7-O8-H29 -176°; C6-C7-C9-C10 -149°; C7-C9-C10-O11 -65°; hydrogen bond O8-H···O11 2.05 Å; hydrogen bond O20-H···O15 1.98 Å | 4.5 |
| 3 | C1-O2-C3-C4 0°; C5-C6-C7-O8 -169°; C6-C7-O8-H29 -176°; C6-C7-C9-C10 -150°; C7-C9-C10-O11 -66°; hydrogen bond O8-H···O11 2.05 Å; hydrogen bond O20-H···O15 1.97 Å | 5.0 |
| 4 | C1-O2-C3-C4 179°; C5-C6-C7-O8 14°; C6-C7-O8-H29 61°; C6-C7-C9-C10 -153°; C7-C9-C10-O11 65°; hydrogen bond O20-H···O11 2.07 Å | 8.8 |
| 5 | C1-O2-C3-C4 2°; C5-C6-C7-O8 156°; C6-C7-O8-H29 -53°; C6-C7-C9-C10 58°; C7-C9-C10-O11 -172°; hydrogen bond O8-H···O15 2.04 Å; hydrogen bond N19-H···O11 2.09 Å | 16.2 |

COc1ccc([C@H](O)[C@]2([C@H](OC)C(C)=O)[C@@H](NO)[C@H]2C)cc1:

| conformer | shape | energy above the lowest (kJ/mol) |
| --- | --- | --- |
| 1 | C1-O2-C3-C4 -2°; C5-C6-C7-O8 -151°; C6-C7-O8-H29 50°; C6-C7-C9-C10 45°; C7-C9-C10-O11 49°; hydrogen bond N17-H···O15 2.19 Å | 0.0 |
| 2 | C1-O2-C3-C4 -179°; C5-C6-C7-O8 -145°; C6-C7-O8-H29 56°; C6-C7-C9-C10 -174°; C7-C9-C10-O11 64°; hydrogen bond O18-H···O15 1.88 Å | 12.0 |
| 3 | C1-O2-C3-C4 180°; C5-C6-C7-O8 -153°; C6-C7-O8-H29 -104°; C6-C7-C9-C10 69°; C7-C9-C10-O11 65°; hydrogen bond O8-H···O11 1.89 Å | 13.4 |
| 4 | C1-O2-C3-C4 -179°; C5-C6-C7-O8 162°; C6-C7-O8-H29 -46°; C6-C7-C9-C10 58°; C7-C9-C10-O11 -175°; hydrogen bond O8-H···O15 2.17 Å; hydrogen bond N17-H···O11 2.02 Å | 17.6 |
| 5 | C1-O2-C3-C4 0°; C5-C6-C7-O8 -149°; C6-C7-O8-H29 59°; C6-C7-C9-C10 -169°; C7-C9-C10-O11 -145°; hydrogen bond N17-H···O11 2.14 Å | 18.7 |

COc1ccc([C@H](O)[C@]2([C@@H](OC)C(C)=O)[C@@H](C)[C@@H]2NO)cc1:

| conformer | shape | energy above the lowest (kJ/mol) |
| --- | --- | --- |
| 1 | C1-O2-C3-C4 1°; C5-C6-C7-O8 30°; C6-C7-O8-H29 47°; C6-C7-C9-C10 63°; C7-C9-C10-O11 169°; hydrogen bond O20-H···O8 2.05 Å | 0.0 |
| 2 | C1-O2-C3-C4 180°; C5-C6-C7-O8 -166°; C6-C7-O8-H29 173°; C6-C7-C9-C10 57°; C7-C9-C10-O11 -78°; hydrogen bond O8-H···O20 1.99 Å | 1.3 |
| 3 | C1-O2-C3-C4 -1°; C5-C6-C7-O8 -142°; C6-C7-O8-H29 36°; C6-C7-C9-C10 61°; C7-C9-C10-O11 -73° | 5.3 |
| 4 | C1-O2-C3-C4 -180°; C5-C6-C7-O8 -59°; C6-C7-O8-H29 -68°; C6-C7-C9-C10 -68°; C7-C9-C10-O11 175° | 9.4 |
| 5 | C1-O2-C3-C4 0°; C5-C6-C7-O8 -145°; C6-C7-O8-H29 -75°; C6-C7-C9-C10 -62°; C7-C9-C10-O11 176° | 9.4 |

COc1ccc([C@H](O)c2nccs2)c2cocc12:

| conformer | shape | energy above the lowest (kJ/mol) |
| --- | --- | --- |
| 1 | C1-O2-C3-C4 0°; C5-C6-C7-O8 -129°; C6-C7-O8-H25 -145°; C6-C7-C9-N10 141°; hydrogen bond O8-H···N10 2.09 Å | 0.0 |
| 2 | C1-O2-C3-C4 1°; C5-C6-C7-O8 6°; C6-C7-O8-H25 -178°; C6-C7-C9-N10 -130° | 6.1 |
| 3 | C1-O2-C3-C4 -1°; C5-C6-C7-O8 -131°; C6-C7-O8-H25 44°; C6-C7-C9-N10 -62° | 7.2 |
| 4 | C1-O2-C3-C4 0°; C5-C6-C7-O8 126°; C6-C7-O8-H25 -82°; C6-C7-C9-N10 89° | 8.2 |
| 5 | C1-O2-C3-C4 0°; C5-C6-C7-O8 72°; C6-C7-O8-H25 -119°; C6-C7-C9-N10 119°; hydrogen bond O8-H···N10 2.04 Å | 14.6 |

COc1ccc(/C(S)=N\O)c(S(=O)(=O)N[C@H]2CCCCS2)c1:

| conformer | shape | energy above the lowest (kJ/mol) |
| --- | --- | --- |
| 1 | C1-O2-C3-C4 -179°; C5-C6-C7-S8 -74°; C6-C7-S8-H28 176°; C7-N9-O10-H29 -169°; C6-C11-S12-O13 -32°; N15 on C16 equatorial; hydrogen bond N15-H···O10 2.04 Å | 0.0 |
| 2 | C1-O2-C3-C4 -180°; C5-C6-C7-S8 -79°; C6-C7-S8-H28 173°; C7-N9-O10-H29 174°; C6-C11-S12-O13 -38°; N15 on C16 equatorial | 8.9 |
| 3 | C1-O2-C3-C4 179°; C5-C6-C7-S8 -75°; C6-C7-S8-H28 176°; C7-N9-O10-H29 -173°; C6-C11-S12-O13 -34°; hydrogen bond N15-H···O10 2.07 Å | 21.3 |

COc1ccc(C)c(CO[C@]23CCCC[C@H]2C[C@H]([N+](=O)[O-])OC3)c1:

| conformer | shape | energy above the lowest (kJ/mol) |
| --- | --- | --- |
| 1 | C1-O2-C3-C4 -179°; C6-C8-C9-O10 -175°; C8-C9-O10-C11 -175°; C9-O10-C11-C12 -54°; C17-C18-N19-O20 52°; O10 on C11 axial; C23 on C11 equatorial; C17 on C16 axial; O10 on C11 equatorial; C12 on C11 axial; C15 on C16 equatorial; N19 on C18 axial | 0.0 |
| 2 | C1-O2-C3-C4 178°; C6-C8-C9-O10 175°; C8-C9-O10-C11 163°; C9-O10-C11-C12 166°; C17-C18-N19-O20 62°; O10 on C11 axial; C23 on C11 equatorial; C17 on C16 axial; O10 on C11 equatorial; C12 on C11 axial; C15 on C16 equatorial; N19 on C18 axial | 0.9 |
| 3 | C1-O2-C3-C4 -180°; C6-C8-C9-O10 -154°; C8-C9-O10-C11 96°; C9-O10-C11-C12 -172°; C17-C18-N19-O20 61°; O10 on C11 axial; C23 on C11 equatorial; C17 on C16 axial; O10 on C11 equatorial; C12 on C11 axial; C15 on C16 equatorial; N19 on C18 axial | 1.3 |
| 4 | C1-O2-C3-C4 0°; C6-C8-C9-O10 -144°; C8-C9-O10-C11 109°; C9-O10-C11-C12 -57°; C17-C18-N19-O20 -128°; O10 on C11 axial; C23 on C11 equatorial; C17 on C16 axial; O10 on C11 equatorial; C12 on C11 axial; C15 on C16 equatorial; N19 on C18 axial | 5.4 |
| 5 | C1-O2-C3-C4 1°; C6-C8-C9-O10 -101°; C8-C9-O10-C11 165°; C9-O10-C11-C12 -74°; C17-C18-N19-O20 55°; O10 on C11 axial; C23 on C11 equatorial; C17 on C16 axial; O10 on C11 equatorial; C12 on C11 axial; C15 on C16 equatorial; N19 on C18 axial | 5.8 |